Proton affinities, calculated (gas phase, 298.15 K, ±2 kJ/mol):

**COCOCNC(C)=O**

ion formed: atom; proton affinity (kJ/mol)
COCOCNC(C)=[OH+]: O; 903

**COCOCOC(C)=O**

C[OH+]COCOC(C)=O: O; 872
COCOCOC(C)=[OH+]: O; 869
COCOC[OH+]C(C)=O: O; 804

**COCOCOC(F)(F)F**

C[OH+]COCOC(F)(F)F: O; 798
COC[OH+]COC(F)(F)F: O; 773

**COCOCS(C)(=O)=O**

C[OH+]COCS(C)(=O)=O: O; 854
COCOCS(C)(=O)=[OH+]: O; 847
COC[OH+]CS(C)(=O)=O: O; 783

**COCOCS(C)=O**

COCOCS(C)=[OH+]: O; 928

**COCOCc1ccc(C)cc1**

C[OH+]COCc1ccc(C)cc1: O; 857
COC[OH+]Cc1ccc(C)cc1: O; 842

**COCOCc1ccc(F)cc1**

C[OH+]COCc1ccc(F)cc1: O; 837
COC[OH+]Cc1ccc(F)cc1: O; 822

**COCOCc1ccccc1**

C[OH+]COCc1ccccc1: O; 849
COC[OH+]Cc1ccccc1: O; 831